Electron affinities of radicals, computed (gas phase, 298.15 K, machine-learned potential, ±3 kJ/mol)

| radical | anion | electron affinity (kJ/mol) |
| --- | --- | --- |
| [CH2]C(=O)NC1(C)Cc2c(cccc2C(N)=O)S1 | [CH2-]C(=O)NC1(C)Cc2c(cccc2C(N)=O)S1 | 233.5 |
| C=CC1=C[N]c2cc(C=C)ccc21 | C=Cc1ccc2c(C=C)c[n-]c2c1 | 246.1 |
| CC(=O)NC1(C)Cc2c(cccc2C([NH])=O)S1 | CC(=O)NC1(C)Cc2c(cccc2C([NH-])=O)S1 | 335.0 |